## Bond dissociation enthalpy by substituent, calculated (isolated molecules, 298.15 K, ±1.9 kJ/mol)

substituent	molecule	product	bond dissociation enthalpy (kJ/mol)
amino	CN(CN)C(=O)CCl	[CH3] + NC[N]C(=O)CCl	375.5
acetoxy	CC(=O)OCN(C)C(=O)CCl	CC(=O)OC[N]C(=O)CCl + [CH3]	388.4
chloro	CN(CCl)C(=O)CCl	[CH3] + O=C(CCl)[N]CCl	391.4
methylsulfonyl	CN(CS(C)(=O)=O)C(=O)CCl	[CH3] + CS(=O)(=O)C[N]C(=O)CCl	382.6
carbamoyl	CN(CC(N)=O)C(=O)CCl	[CH3] + NC(=O)C[N]C(=O)CCl	381.8
methoxycarbonyl	COC(=O)CN(C)C(=O)CCl	COC(=O)C[N]C(=O)CCl + [CH3]	382.4
fluoro	CN(CF)C(=O)CCl	[CH3] + O=C(CCl)[N]CF	386.1
dimethylamino	CN(C)CN(C)C(=O)CCl	CN(C)C[N]C(=O)CCl + [CH3]	371.1
methylthio	CSCN(C)C(=O)CCl	CSC[N]C(=O)CCl + [CH3]	375.5
formyl	CN(CC=O)C(=O)CCl	[CH3] + O=CC[N]C(=O)CCl	380.9
tert-butyl	CN(CC(C)(C)C)C(=O)CCl	[CH3] + CC(C)(C)C[N]C(=O)CCl	365.5
methyl	CCN(C)C(=O)CCl	CC[N]C(=O)CCl + [CH3]	371.0
carboxy	CN(CC(=O)O)C(=O)CCl	[CH3] + O=C(O)C[N]C(=O)CCl	383.8
4-aminophenyl	CN(Cc1ccc(N)cc1)C(=O)CCl	[CH3] + Nc1ccc(C[N]C(=O)CCl)cc1	376.4
phenyl	CN(Cc1ccccc1)C(=O)CCl	[CH3] + O=C(CCl)[N]Cc1ccccc1	377.2
hydroxy	CN(CO)C(=O)CCl	[CH3] + O=C(CCl)[N]CO	384.3
cyano	CN(CC#N)C(=O)CCl	[CH3] + N#CC[N]C(=O)CCl	381.9
isopropyl	CC(C)CN(C)C(=O)CCl	CC(C)C[N]C(=O)CCl + [CH3]	374.0
acetyl	CC(=O)CN(C)C(=O)CCl	CC(=O)C[N]C(=O)CCl + [CH3]	379.7
bromo	CN(CBr)C(=O)CCl	[CH3] + O=C(CCl)[N]CBr	390.2

substituent	molecule	product	bond dissociation enthalpy (kJ/mol)
tert-butyl	CC(C=[N+]=[N-])CCC(C)(C)C	CC(C=[N+]=[N-])C[CH]C(C)(C)C + [H]	414.8
methylsulfonyl	CC(C=[N+]=[N-])CCS(C)(=O)=O	CC(C=[N+]=[N-])C[CH]S(C)(=O)=O + [H]	419.3
nitro	CC(C=[N+]=[N-])CC[N+](=O)[O-]	CC(C=[N+]=[N-])C[CH][N+](=O)[O-] + [H]	404.2
fluoro	CC(C=[N+]=[N-])CCF	CC(C=[N+]=[N-])C[CH]F + [H]	417.6
H	CCC(C)C=[N+]=[N-]	[CH2]CC(C)C=[N+]=[N-] + [H]	425.4
chloro	CC(C=[N+]=[N-])CCCl	CC(C=[N+]=[N-])C[CH]Cl + [H]	408.8
methoxy	COCCC(C)C=[N+]=[N-]	CO[CH]CC(C)C=[N+]=[N-] + [H]	394.6
trifluoromethyl	CC(C=[N+]=[N-])CCC(F)(F)F	CC(C=[N+]=[N-])C[CH]C(F)(F)F + [H]	426.4

substituent	molecule	product	bond dissociation enthalpy (kJ/mol)
bromo	CSC(C)CCBr	CSC(C)C[CH]Br + [H]	414.6
acetoxy	CSC(C)CCOC(C)=O	CSC(C)C[CH]OC(C)=O + [H]	410.7
cyano	CSC(C)CCC#N	CSC(C)C[CH]C#N + [H]	392.1
formyl	CSC(C)CCC=O	CSC(C)C[CH]C=O + [H]	381.3
chloro	CSC(C)CCCl	CSC(C)C[CH]Cl + [H]	408.6
methylthio	CSCCC(C)SC	CS[CH]CC(C)SC + [H]	388.5
hydroxy	CSC(C)CCO	CSC(C)C[CH]O + [H]	393.9
methoxycarbonyl	COC(=O)CCC(C)SC	COC(=O)[CH]CC(C)SC + [H]	393.8
trifluoromethyl	CSC(C)CCC(F)(F)F	CSC(C)C[CH]C(F)(F)F + [H]	425.9
aminomethyl	CSC(C)CCCN	CSC(C)C[CH]CN + [H]	411.1
methoxy	COCCC(C)SC	CO[CH]CC(C)SC + [H]	397.9
methylsulfonyl	CSC(C)CCS(C)(=O)=O	CSC(C)C[CH]S(C)(=O)=O + [H]	413.7
acetamido	CSC(C)CCNC(C)=O	CSC(C)C[CH]NC(C)=O + [H]	390.9
methyl	CCCC(C)SC	C[CH]CC(C)SC + [H]	411.4
phenyl	CSC(C)CCc1ccccc1	CSC(C)C[CH]c1ccccc1 + [H]	371.1
fluoro	CSC(C)CCF	CSC(C)C[CH]F + [H]	417.6
H	CCC(C)SC	[CH2]CC(C)SC + [H]	423.7
vinyl	C=CCCC(C)SC	C=C[CH]CC(C)SC + [H]	357.0
carbamoyl	CSC(C)CCC(N)=O	CSC(C)C[CH]C(N)=O + [H]	395.0
hydroxymethyl	CSC(C)CCCO	CSC(C)C[CH]CO + [H]	415.7